Bond lengths and angles (computed, gas phase, atoms numbered as in the SMILES, hydrogens last)

C[C@@H]1CCCC[C@H](C(C)(C)C)C1:

bond: length (Å)
- C1-C2: 1.525
- C2-C3: 1.527
- C3-C4: 1.527
- C4-C5: 1.530
- C5-C6: 1.529
- C6-C7: 1.535
- C7-C8: 1.553
- C8-C9: 1.530
- C8-C10: 1.529
- C8-C11: 1.530
- C7-C12: 1.537
- C12-C2: 1.532

angle: value (degrees)
- C1-C2-C3: 109.4
- C1-C2-C12: 110.2
- C3-C2-C12: 114.2
- C2-C3-C4: 116.7
- C3-C4-C5: 113.0
- C4-C5-C6: 115.2
- C5-C6-C7: 115.7
- C6-C7-C8: 112.2
- C6-C7-C12: 112.5
- C8-C7-C12: 112.8
- C7-C8-C9: 110.3
- C7-C8-C10: 111.8
- C7-C8-C11: 109.6
- C9-C8-C10: 108.8

O=C(N[C@@]12CC[C@H]1CCN2)N[C@@]12CCC[C@H]1[C@@H]1OCCC[C@H]1CS2:

bond: length (Å)
- O1=C2: 1.223
- C2-N3: 1.362
- N3-C4: 1.471
- C4-C5: 1.550
- C5-C6: 1.573
- C6-C7: 1.554
- C7-C8: 1.519
- C8-C9: 1.577
- C9-N10: 1.506
- C2-N11: 1.387
- N11-C12: 1.455
- C12-C13: 1.530
- C13-C14: 1.544
- C14-C15: 1.552
- C15-C16: 1.532
- C16-C17: 1.512
- C17-O18: 1.417
- O18-C19: 1.419
- C19-C20: 1.518
- C20-C21: 1.525
- C21-C22: 1.527
- C22-C23: 1.524
- C23-S24: 1.811
- C7-C4: 1.503
- C16-C12: 1.536
- C22-C17: 1.531
- N10-C4: 1.439
- S24-C12: 1.823

angle: value (degrees)
- O1-C2-N3: 123.4
- O1-C2-N11: 120.5
- N3-C2-N11: 116.1
- C2-N3-C4: 117.6
- N3-C4-C5: 106.7
- N3-C4-C7: 110.1
- N3-C4-N10: 112.8
- C5-C4-C7: 87.3
- C5-C4-N10: 132.8
- C7-C4-N10: 101.8
- C4-C5-C6: 86.1
- C5-C6-C7: 84.8
- C6-C7-C8: 144.7
- C6-C7-C4: 88.4

O=Cc1ccc2cccc([N+](=O)[O-])c2c1:

bond: length (Å)
- O1=C2: 1.209
- C2-C3: 1.480
- C3:C4: 1.415
- C4:C5: 1.364
- C5:C6: 1.421
- C6:C7: 1.415
- C7:C8: 1.370
- C8:C9: 1.406
- C9:C10: 1.369
- C10-N11: 1.468
- N11=O12: 1.222
- N11-O13: 1.224
- C10:C14: 1.421
- C14:C15: 1.419
- C15:C3: 1.373
- C14:C6: 1.423

angle: value (degrees)
- O1-C2-C3: 123.8
- C2-C3-C4: 120.0
- C2-C3-C15: 118.7
- C4-C3-C15: 121.3
- C3-C4-C5: 119.4
- C4-C5-C6: 121.0
- C5-C6-C7: 120.3
- C5-C6-C14: 119.6
- C7-C6-C14: 120.1
- C6-C7-C8: 121.1
- C7-C8-C9: 119.9
- C8-C9-C10: 119.6
- C9-C10-N11: 116.0
- C9-C10-C14: 122.9

COC(=O)[C@@H]1CNCN[C@@H]1CC(=O)c1ccccc1:

bond: length (Å)
- C1-O2: 1.433
- O2-C3: 1.348
- C3=O4: 1.204
- C3-C5: 1.506
- C5-C6: 1.529
- C6-N7: 1.458
- N7-C8: 1.445
- C8-N9: 1.464
- N9-C10: 1.458
- C10-C11: 1.551
- C11-C12: 1.507
- C12=O13: 1.218
- C12-C14: 1.494
- C14:C15: 1.396
- C15:C16: 1.391
- C16:C17: 1.390
- C17:C18: 1.393
- C18:C19: 1.387
- C10-C5: 1.539
- C19:C14: 1.397

angle: value (degrees)
- C1-O2-C3: 114.4
- O2-C3-O4: 122.9
- O2-C3-C5: 111.4
- O4-C3-C5: 125.6
- C3-C5-C6: 111.4
- C3-C5-C10: 111.6
- C6-C5-C10: 111.4
- C5-C6-N7: 112.3
- C6-N7-C8: 110.7
- N7-C8-N9: 111.8
- C8-N9-C10: 113.3
- N9-C10-C11: 114.3
- N9-C10-C5: 107.4
- C11-C10-C5: 111.9

COc1ccc(C/C(=N\O)C(C)=O)cc1:

bond: length (Å)
- C1-O2: 1.413
- O2-C3: 1.361
- C3:C4: 1.396
- C4:C5: 1.383
- C5:C6: 1.398
- C6-C7: 1.512
- C7-C8: 1.500
- C8=N9: 1.282
- N9-O10: 1.392
- C8-C11: 1.499
- C11-C12: 1.502
- C11=O13: 1.214
- C6:C14: 1.389
- C14:C15: 1.395
- C15:C3: 1.391

angle: value (degrees)
- C1-O2-C3: 116.9
- O2-C3-C4: 115.7
- O2-C3-C15: 124.5
- C4-C3-C15: 119.8
- C3-C4-C5: 120.1
- C4-C5-C6: 120.9
- C5-C6-C7: 120.7
- C5-C6-C14: 118.4
- C7-C6-C14: 120.9
- C6-C7-C8: 110.8
- C7-C8-N9: 126.4
- C7-C8-C11: 118.8
- N9-C8-C11: 114.7
- C8-N9-O10: 112.2

NN[C@@H]1CCO[C@@H]1O:

bond: length (Å)
- N1-N2: 1.433
- N2-C3: 1.444
- C3-C4: 1.525
- C4-C5: 1.524
- C5-O6: 1.441
- O6-C7: 1.397
- C7-O8: 1.416
- C7-C3: 1.530

angle: value (degrees)
- N1-N2-C3: 109.2
- N2-C3-C4: 112.1
- N2-C3-C7: 116.5
- C4-C3-C7: 100.9
- C3-C4-C5: 102.9
- C4-C5-O6: 106.6
- C5-O6-C7: 109.8
- O6-C7-O8: 112.0
- O6-C7-C3: 105.8
- O8-C7-C3: 107.0